**Computed reaction energies (gas phase, 298.15 K, ±3 kJ/mol)**

reaction	ΔH (kJ/mol)
CC(C)(C)C1CCC(CN)C1 + C = CC + CC(C)C1CCC(CN)C1	16.4
C#Cc1cccc(OC[N+](=O)[O-])c1 + O[N+](=O)[O-] = C#Cc1cccc(OC[N+](=O)[O-])c1[N+](=O)[O-] + O	-91.7
Cc1cnc(C)nn1 + ClCl = Cc1nnc(C)c(Cl)n1 + Cl	-131.5
CSCC(=O)C=C(O)CC(C)=O + O = CSCC(=O)C(O)C(O)CC(C)=O	5.6